Molecules relaxed and distorted, calculated positions (Å). Atoms in the order of the SMILES, hydrogens last

**C=CC[C@H](Br)CCC(C)(C)C**

0.153 eV higher:
| atom | x (Å) | y (Å) | z (Å) |
| --- | --- | --- | --- |
| C1 | 0.491 | 2.993 | 1.309 |
| C2 | 1.636 | 2.441 | 0.910 |
| C3 | 2.160 | 1.136 | 1.423 |
| C4 | 2.346 | 0.082 | 0.334 |
| Br5 | 3.847 | 0.608 | -0.826 |
| C6 | 1.126 | -0.162 | -0.536 |
| C7 | -0.046 | -0.701 | 0.280 |
| C8 | -1.309 | -1.045 | -0.525 |
| C9 | -1.863 | 0.204 | -1.210 |
| C10 | -2.353 | -1.575 | 0.455 |
| C11 | -1.021 | -2.120 | -1.569 |
| H12 | 0.154 | 3.939 | 0.912 |
| H13 | -0.085 | 2.552 | 1.992 |
| H14 | 2.241 | 2.945 | 0.164 |
| H15 | 1.470 | 0.732 | 2.166 |
| H16 | 3.119 | 1.286 | 1.921 |
| H17 | 2.692 | -0.848 | 0.780 |
| H18 | 0.854 | 0.773 | -1.027 |
| H19 | 1.399 | -0.872 | -1.316 |
| H20 | -0.328 | 0.033 | 1.039 |
| H21 | 0.276 | -1.600 | 0.816 |
| H22 | -2.046 | 0.997 | -0.483 |
| H23 | -1.174 | 0.588 | -1.963 |
| H24 | -2.805 | -0.024 | -1.709 |
| H25 | -1.996 | -2.475 | 0.957 |
| H26 | -2.586 | -0.831 | 1.219 |
| H27 | -3.279 | -1.826 | -0.064 |
| H28 | -0.339 | -1.764 | -2.341 |
| H29 | -0.582 | -3.006 | -1.108 |
| H30 | -1.946 | -2.422 | -2.063 |

Relaxed:
| atom | x (Å) | y (Å) | z (Å) |
| --- | --- | --- | --- |
| C1 | 0.491 | 2.993 | 1.309 |
| C2 | 1.636 | 2.441 | 0.910 |
| C3 | 2.160 | 1.136 | 1.423 |
| C4 | 2.346 | 0.082 | 0.334 |
| Br5 | 3.847 | 0.608 | -0.826 |
| C6 | 1.126 | -0.162 | -0.536 |
| C7 | -0.046 | -0.701 | 0.280 |
| C8 | -1.309 | -1.045 | -0.525 |
| C9 | -1.863 | 0.204 | -1.210 |
| C10 | -2.353 | -1.575 | 0.455 |
| C11 | -1.021 | -2.120 | -1.569 |
| H12 | 0.154 | 3.939 | 0.912 |
| H13 | -0.135 | 2.514 | 2.052 |
| H14 | 2.241 | 2.945 | 0.164 |
| H15 | 1.470 | 0.732 | 2.166 |
| H16 | 3.119 | 1.286 | 1.921 |
| H17 | 2.692 | -0.848 | 0.780 |
| H18 | 0.854 | 0.773 | -1.027 |
| H19 | 1.399 | -0.872 | -1.316 |
| H20 | -0.328 | 0.033 | 1.039 |
| H21 | 0.276 | -1.600 | 0.816 |
| H22 | -2.046 | 0.997 | -0.483 |
| H23 | -1.174 | 0.588 | -1.963 |
| H24 | -2.805 | -0.024 | -1.709 |
| H25 | -1.996 | -2.475 | 0.957 |
| H26 | -2.586 | -0.831 | 1.219 |
| H27 | -3.279 | -1.826 | -0.064 |
| H28 | -0.339 | -1.764 | -2.341 |
| H29 | -0.582 | -3.006 | -1.108 |
| H30 | -1.946 | -2.422 | -2.063 |

**COCC[C@H](C#N)C(C)C**

Relaxed:
| atom | x (Å) | y (Å) | z (Å) |
| --- | --- | --- | --- |
| C1 | -0.758 | 3.176 | -1.817 |
| O2 | -0.137 | 2.049 | -1.242 |
| C3 | -0.196 | 2.089 | 0.167 |
| C4 | 0.445 | 0.827 | 0.700 |
| C5 | -0.240 | -0.447 | 0.194 |
| C6 | -1.669 | -0.389 | 0.523 |
| N7 | -2.786 | -0.327 | 0.819 |
| C8 | 0.373 | -1.750 | 0.744 |
| C9 | -0.354 | -2.964 | 0.179 |
| C10 | 1.860 | -1.834 | 0.421 |
| H11 | -0.695 | 3.068 | -2.895 |
| H12 | -1.809 | 3.240 | -1.520 |
| H13 | -0.251 | 4.099 | -1.518 |
| H14 | 0.340 | 2.969 | 0.542 |
| H15 | -1.238 | 2.165 | 0.497 |
| H16 | 1.487 | 0.809 | 0.386 |
| H17 | 0.423 | 0.848 | 1.792 |
| H18 | -0.166 | -0.461 | -0.897 |
| H19 | 0.247 | -1.740 | 1.831 |
| H20 | -0.232 | -3.009 | -0.905 |
| H21 | 0.056 | -3.882 | 0.599 |
| H22 | -1.420 | -2.936 | 0.400 |
| H23 | 2.251 | -2.805 | 0.721 |
| H24 | 2.025 | -1.726 | -0.653 |
| H25 | 2.443 | -1.071 | 0.932 |

0.594 eV higher:
| atom | x (Å) | y (Å) | z (Å) |
| --- | --- | --- | --- |
| C1 | -0.758 | 3.176 | -1.817 |
| O2 | -0.137 | 2.049 | -1.242 |
| C3 | -0.196 | 2.089 | 0.167 |
| C4 | 0.445 | 0.827 | 0.700 |
| C5 | -0.240 | -0.447 | 0.194 |
| C6 | -1.669 | -0.389 | 0.523 |
| N7 | -2.697 | -0.331 | 0.796 |
| C8 | 0.373 | -1.750 | 0.744 |
| C9 | -0.354 | -2.964 | 0.179 |
| C10 | 1.860 | -1.834 | 0.421 |
| H11 | -0.695 | 3.068 | -2.895 |
| H12 | -1.809 | 3.240 | -1.520 |
| H13 | -0.251 | 4.099 | -1.518 |
| H14 | 0.340 | 2.969 | 0.542 |
| H15 | -1.238 | 2.165 | 0.497 |
| H16 | 1.487 | 0.809 | 0.386 |
| H17 | 0.423 | 0.848 | 1.792 |
| H18 | -0.166 | -0.461 | -0.897 |
| H19 | 0.247 | -1.740 | 1.831 |
| H20 | -0.232 | -3.009 | -0.905 |
| H21 | 0.056 | -3.882 | 0.599 |
| H22 | -1.420 | -2.936 | 0.400 |
| H23 | 2.251 | -2.805 | 0.721 |
| H24 | 2.025 | -1.726 | -0.653 |
| H25 | 2.443 | -1.071 | 0.932 |

**FC(F)(F)[C@@H]1CC[C@H](CCl)CC1**

Relaxed:
| atom | x (Å) | y (Å) | z (Å) |
| --- | --- | --- | --- |
| F1 | -1.298 | 2.902 | -1.323 |
| C2 | -0.186 | 2.318 | -0.853 |
| F3 | 0.706 | 3.295 | -0.645 |
| F4 | 0.298 | 1.561 | -1.851 |
| C5 | -0.466 | 1.549 | 0.418 |
| C6 | 0.802 | 0.951 | 1.035 |
| C7 | 1.278 | -0.326 | 0.349 |
| C8 | 0.166 | -1.366 | 0.277 |
| C9 | 0.610 | -2.631 | -0.429 |
| Cl10 | 1.920 | -3.475 | 0.451 |
| C11 | -1.051 | -0.790 | -0.445 |
| C12 | -1.550 | 0.484 | 0.232 |
| H13 | -0.850 | 2.317 | 1.093 |
| H14 | 1.597 | 1.697 | 1.050 |
| H15 | 0.571 | 0.720 | 2.078 |
| H16 | 2.129 | -0.731 | 0.896 |
| H17 | 1.624 | -0.108 | -0.664 |
| H18 | -0.129 | -1.634 | 1.298 |
| H19 | -0.206 | -3.343 | -0.514 |
| H20 | 0.996 | -2.408 | -1.422 |
| H21 | -1.859 | -1.524 | -0.457 |
| H22 | -0.789 | -0.586 | -1.485 |
| H23 | -1.917 | 0.226 | 1.228 |
| H24 | -2.396 | 0.901 | -0.315 |

2.076 eV higher:
| atom | x (Å) | y (Å) | z (Å) |
| --- | --- | --- | --- |
| F1 | -1.291 | 2.905 | -1.317 |
| C2 | -0.178 | 2.303 | -0.848 |
| F3 | 0.601 | 3.284 | -0.669 |
| F4 | 0.255 | 1.605 | -1.765 |
| C5 | -0.404 | 1.546 | 0.473 |
| C6 | 0.783 | 0.844 | 1.041 |
| C7 | 1.324 | -0.238 | 0.334 |
| C8 | 0.182 | -1.356 | 0.264 |
| C9 | 0.618 | -2.654 | -0.481 |
| Cl10 | 1.901 | -3.474 | 0.430 |
| C11 | -1.016 | -0.768 | -0.429 |
| C12 | -1.582 | 0.465 | 0.186 |
| H13 | -0.917 | 2.278 | 1.079 |
| H14 | 1.595 | 1.684 | 1.109 |
| H15 | 0.584 | 0.725 | 2.029 |
| H16 | 2.155 | -0.730 | 0.897 |
| H17 | 1.610 | -0.173 | -0.683 |
| H18 | -0.151 | -1.624 | 1.319 |
| H19 | -0.248 | -3.335 | -0.494 |
| H20 | 0.982 | -2.316 | -1.410 |
| H21 | -1.869 | -1.503 | -0.440 |
| H22 | -0.890 | -0.537 | -1.392 |
| H23 | -1.902 | 0.204 | 1.186 |
| H24 | -2.375 | 0.869 | -0.313 |

**COC(=O)/C=N\CB(O)O**

2.128 eV higher:
| atom | x (Å) | y (Å) | z (Å) |
| --- | --- | --- | --- |
| C1 | -1.590 | -2.057 | -1.243 |
| O2 | -0.944 | -1.154 | -0.291 |
| C3 | -1.808 | -0.092 | 0.275 |
| O4 | -3.025 | -0.224 | 0.302 |
| C5 | -1.093 | 0.637 | 1.369 |
| N6 | -0.083 | 1.292 | 1.183 |
| C7 | 0.638 | 1.320 | 0.017 |
| B8 | 2.147 | 0.851 | 0.079 |
| O9 | 2.872 | 0.468 | -0.995 |
| O10 | 2.695 | 0.766 | 1.275 |
| H11 | -2.290 | -2.690 | -0.558 |
| H12 | -0.724 | -2.649 | -1.464 |
| H13 | -2.033 | -1.499 | -1.931 |
| H14 | -1.480 | 0.624 | 2.323 |
| H15 | 0.778 | 2.444 | -0.472 |
| H16 | 0.105 | 0.799 | -0.878 |
| H17 | 3.715 | 0.173 | -0.779 |
| H18 | 2.009 | 1.091 | 1.988 |

Relaxed:
| atom | x (Å) | y (Å) | z (Å) |
| --- | --- | --- | --- |
| C1 | -1.574 | -2.048 | -1.138 |
| O2 | -0.934 | -1.133 | -0.234 |
| C3 | -1.765 | -0.279 | 0.368 |
| O4 | -2.958 | -0.257 | 0.206 |
| C5 | -1.068 | 0.643 | 1.333 |
| N6 | -0.045 | 1.365 | 1.132 |
| C7 | 0.664 | 1.359 | -0.137 |
| B8 | 2.136 | 0.818 | 0.083 |
| O9 | 2.868 | 0.462 | -1.004 |
| O10 | 2.681 | 0.733 | 1.325 |
| H11 | -2.331 | -2.622 | -0.612 |
| H12 | -0.784 | -2.690 | -1.506 |
| H13 | -2.041 | -1.502 | -1.953 |
| H14 | -1.570 | 0.716 | 2.293 |
| H15 | 0.757 | 2.404 | -0.445 |
| H16 | 0.162 | 0.821 | -0.942 |
| H17 | 3.753 | 0.182 | -0.761 |
| H18 | 2.050 | 1.025 | 1.990 |